Calculated heats of reaction (gas phase, 298.15 K, ±3 kJ/mol)

| reaction | ΔH (kJ/mol) | ΔG (kJ/mol) |
| --- | --- | --- |
| C#CC1C(=O)NC1c1ccc(OC)cc1 + O[N+](=O)[O-] = C#CC1C(=O)NC1c1ccc(OC)cc1[N+](=O)[O-] + O | -119.0 | -109.8 |
| C#CC1NC(=O)C1CC(=O)O + CO = C#CC1NC(=O)C1CC(=O)OC + O | -17.7 | -10.4 |
| C#CC1NC(=O)C1[SiH3] + ClCl = C#CC1(Cl)NC(=O)C1[SiH3] + Cl | -120.3 | -117.4 |
| C#CCC1C(=O)NC1C(F)F + C = C#CCC1C(=O)NC1C + FCF | 27.0 | 18.6 |
| C#CCC1C(=O)NC1CCl + C = C#CC + CC1C(=O)NC1CCl | 8.6 | 3.2 |
| C#CCC1C(=O)NC1COC + ClCl = C#CC(Cl)C1C(=O)NC1COC + Cl | -103.6 | -100.8 |
| C#CCC1C(=O)NC1c1ccc(Cl)cc1 + C = C#C + CCC1C(=O)NC1c1ccc(Cl)cc1 | 27.9 | 27.6 |
| C#CCC1CC(=O)N1 + C = C#CC + CC1CC(=O)N1 | 8.4 | 3.3 |